# Bonds broken and formed, calculated (isolated molecules, 298.15 K, bond dissociation enthalpies in kJ/mol, ±2 kJ/mol)

N#CCOC(=O)C(N)C(=O)O + hydrogen, [H][H] -> COC(=O)C(N)C(=O)O + hydrogen cyanide, C#N; broken C-C in N#CCOC(=O)C(N)C(=O)O 479.3, H-H in hydrogen, [H][H] 435.4; formed C-H in COC(=O)C(N)C(=O)O 419.7, C-H in hydrogen cyanide, C#N 528.3; ΔH 914.7 - 948.0 = -33.3 kJ/mol

N#CCOC(=O)C(N)C1CC1 + methane, C -> CC(=O)C(N)C1CC1 + N#CCO; broken C-O in N#CCOC(=O)C(N)C1CC1 418.1, C-H in methane, C 438.0; formed C-C in CC(=O)C(N)C1CC1 354.0, O-H in N#CCO 449.0; ΔH 856.1 - 803.0 = 53.1 kJ/mol

N#CCOC(=O)C(N)C=O + hydrogen sulfide, S -> NS + N#CCOC(=O)CC=O; broken N-C in N#CCOC(=O)C(N)C=O 325.5, S-H in hydrogen sulfide, S 380.5; formed N-S in NS 278.6, C-H in N#CCOC(=O)CC=O 382.8; ΔH 706.0 - 661.4 = 44.6 kJ/mol